# Calculated isomers (isolated molecules, 298.15 K)

## C11H18O (±0.9 kJ/mol)

| isomer | relative enthalpy (kJ/mol) |
| --- | --- |
| CC(=O)[C@H]1CCC[C@H](C2CC2)C1 | 1 |
| CC(=O)[C@H]1CCC[C@@H](C2CC2)C1 | 0 |

## C8H10O3 (±0.9 kJ/mol)

| isomer | relative enthalpy (kJ/mol) |
| --- | --- |
| CC(=O)[C@H]1C[C@H]1C#COCO | 0 |
| CC(=O)[C@H]1C[C@@H]1C#COCO | 12 |

## C14H20F2N2O (±1.2 kJ/mol)

| isomer | relative enthalpy (kJ/mol) |
| --- | --- |
| CCOc1[nH]ccc1/C=N/[C@@H]1CC[C@@H](C(F)F)CC1 | 1 |
| CCOc1[nH]ccc1/C=N\[C@@H]1CC[C@@H](C(F)F)CC1 | 17 |
| CCOc1[nH]ccc1/C=N/[C@@H]1CC[C@H](C(F)F)CC1 | 0 |

## C14H16N2O (±1.1 kJ/mol)

| isomer | relative enthalpy (kJ/mol) |
| --- | --- |
| CC(C)(C)/C(=C\c1ccccc1)c1cnon1 | 23 |
| CC(C)(C)/C(=C/c1ccccc1)c1cnon1 | 0 |

## C10H10FNO (±1 kJ/mol)

| isomer | relative enthalpy (kJ/mol) |
| --- | --- |
| O=C[C@H](/C=C\CF)c1ccncc1 | 7 |
| O=C[C@H](/C=C/CF)c1ccncc1 | 0 |

## C11H11NO2S2 (±3 kJ/mol)

| isomer | relative enthalpy (kJ/mol) |
| --- | --- |
| C=C[C@H](S)S/C=C/c1ccc([N+](=O)[O-])cc1 | 332 |
| CS(=O)(=O)c1csc(Cc2ccccc2)n1 | 0 |

## C9H17N4O2P (±1.1 kJ/mol)

| isomer | relative enthalpy (kJ/mol) |
| --- | --- |
| CN(O)[C@]1(O)N[C@H](P(C)C)Cc2c[nH]nc21 | 2 |
| CN(O)[C@]1(O)N[C@@H](P(C)C)Cc2c[nH]nc21 | 0 |

## C17H18N6 (±1.4 kJ/mol)

| isomer | relative enthalpy (kJ/mol) |
| --- | --- |
| CN(C)c1ccccc1Cc1ncn(/C=N/c2cccnc2)n1 | 0 |
| CN(C)c1ccccc1Cc1ncn(/C=N\c2cccnc2)n1 | 18 |